Conformers (computed, isolated molecules, atoms numbered as in the SMILES, hydrogens last, ±0.1 kcal/mol)

**CO[C@]1(S(N)(=O)=O)[C@H](P(C)C)SC[C@H]1C#N**

| conformer | shape | relative energy (kcal/mol) |
| --- | --- | --- |
| 1 | C1-O2-C3-S4 -74°; O2-C3-S4-N5 -38°; C3-S4-N5-H20 69°; C3-C8-P9-C10 174° | 0.00 |
| 2 | C1-O2-C3-S4 -61°; O2-C3-S4-N5 -151°; C3-S4-N5-H20 115°; C3-C8-P9-C10 -75° | 1.58 |
| 3 | C1-O2-C3-S4 -100°; O2-C3-S4-N5 49°; C3-S4-N5-H20 107°; C3-C8-P9-C10 87° | 1.92 |
| 4 | C1-O2-C3-S4 -86°; O2-C3-S4-N5 156°; C3-S4-N5-H20 105°; C3-C8-P9-C10 86° | 2.28 |

**CO[C@]1(S(N)(=O)=O)[C@@H](C#N)CS[C@H]1P(C)C**

| conformer | shape | relative energy (kcal/mol) |
| --- | --- | --- |
| 1 | C1-O2-C3-S4 -82°; O2-C3-S4-N5 -46°; C3-S4-N5-H20 -70°; S12-C13-P14-C15 -55° | 0.00 |
| 2 | C1-O2-C3-S4 -57°; O2-C3-S4-N5 -161°; C3-S4-N5-H20 75°; S12-C13-P14-C15 -121° | 0.45 |
| 3 | C1-O2-C3-S4 78°; O2-C3-S4-N5 59°; C3-S4-N5-H20 -125°; S12-C13-P14-C15 -55° | 1.73 |
| 4 | C1-O2-C3-S4 -67°; O2-C3-S4-N5 -42°; C3-S4-N5-H20 -92°; S12-C13-P14-C15 -54° | 2.17 |
| 5 | C1-O2-C3-S4 55°; O2-C3-S4-N5 161°; C3-S4-N5-H20 140°; S12-C13-P14-C15 -161° | 2.42 |

**CO[C@]1(S(N)(=O)=O)CC[C@H](C(C)(C)C)C1**

| conformer | shape | relative energy (kcal/mol) |
| --- | --- | --- |
| 1 | C1-O2-C3-S4 85°; O2-C3-S4-N5 60°; C3-S4-N5-H19 130°; C9-C10-C11-C12 177° | 0.00 |
| 2 | C1-O2-C3-S4 -81°; O2-C3-S4-N5 -56°; C3-S4-N5-H19 58°; C9-C10-C11-C12 64° | 0.23 |
| 3 | C1-O2-C3-S4 -67°; O2-C3-S4-N5 -57°; C3-S4-N5-H19 110°; C9-C10-C11-C12 57° | 1.33 |
| 4 | C1-O2-C3-S4 63°; O2-C3-S4-N5 53°; C3-S4-N5-H19 -108°; C9-C10-C11-C12 -178° | 1.61 |
| 5 | C1-O2-C3-S4 64°; O2-C3-S4-N5 54°; C3-S4-N5-H19 122°; C9-C10-C11-C12 -57° | 1.62 |

**CO[C@]1(S(N)(=O)=O)CC[C@@H](C(C)(C)C)C1**

| conformer | shape | relative energy (kcal/mol) |
| --- | --- | --- |
| 1 | C1-O2-C3-S4 -85°; O2-C3-S4-N5 -59°; C3-S4-N5-H19 102°; C9-C10-C11-C12 60° | 0.00 |
| 2 | C1-O2-C3-S4 -68°; O2-C3-S4-N5 -49°; C3-S4-N5-H19 58°; C9-C10-C11-C12 -61° | 0.90 |
| 3 | C1-O2-C3-S4 -64°; O2-C3-S4-N5 -53°; C3-S4-N5-H19 -121°; C9-C10-C11-C12 -62° | 1.26 |
| 4 | C1-O2-C3-S4 -166°; O2-C3-S4-N5 -49°; C3-S4-N5-H19 59°; C9-C10-C11-C12 -63° | 1.79 |
| 5 | C1-O2-C3-S4 -56°; O2-C3-S4-N5 -167°; C3-S4-N5-H19 112°; C9-C10-C11-C12 58° | 1.95 |